Enthalpies of homolysis, calculated (gas phase, 298.15 K, ±0.5 kcal/mol)

OB(O)c1cccc2nonc12:

bond,radicals formed,enthalpy of homolysis (kcal/mol)
B-O,hydroxyl radical ([OH]) + O[B]c1cccc2nonc12,146.9
C-B,O[B]O + [c]1cccc2nonc12,117.8
O-H,[O]B(O)c1cccc2nonc12 + hydrogen atom ([H]),113.0
C-H,OB(O)c1[c]ccc2nonc12 + hydrogen atom ([H]),113.0
C-H,OB(O)c1c[c]cc2nonc12 + hydrogen atom ([H]),113.1
C-H,OB(O)c1cc[c]c2nonc12 + hydrogen atom ([H]),114.9

CC(=O)CC(=O)OC(C)=O:

bond,radicals formed,enthalpy of homolysis (kcal/mol)
C-C,methyl radical ([CH3]) + CC(=O)OC(=O)C[C]=O,86.3
C-C,acetyl radical (C[C]=O) + [CH2]C(=O)OC(C)=O,78.9
C-C,[CH2]C(C)=O + CC(=O)O[C]=O,83.8
C-O,CC(=O)C[C]=O + CC([O])=O,90.8
C-O,CC(=O)CC([O])=O + acetyl radical (C[C]=O),92.3
C-C,CC(=O)CC(=O)O[C]=O + methyl radical ([CH3]),93.1
C-H,[CH2]C(=O)CC(=O)OC(C)=O + hydrogen atom ([H]),96.9
C-H,CC(=O)[CH]C(=O)OC(C)=O + hydrogen atom ([H]),93.3
C-H,[CH2]C(=O)OC(=O)CC(C)=O + hydrogen atom ([H]),98.7